## Bond lengths and angles of C[S@@](=O)C1=C[C@H]1c1ccc(Cl)cc1 (calculated, isolated molecules, atoms numbered as in the SMILES, hydrogens last)

| bond | length (Å) |
| --- | --- |
| C1-S2 | 1.802 |
| S2=O3 | 1.474 |
| S2-C4 | 1.750 |
| C4=C5 | 1.295 |
| C5-C6 | 1.507 |
| C6-C7 | 1.490 |
| C7:C8 | 1.394 |
| C8:C9 | 1.390 |
| C9:C10 | 1.387 |
| C10-Cl11 | 1.731 |
| C10:C12 | 1.389 |
| C12:C13 | 1.388 |
| C6-C4 | 1.512 |
| C13:C7 | 1.396 |

| angle | value (degrees) |
| --- | --- |
| C1-S2-O3 | 107.6 |
| C1-S2-C4 | 94.5 |
| O3-S2-C4 | 109.1 |
| S2-C4-C5 | 149.8 |
| S2-C4-C6 | 145.7 |
| C5-C4-C6 | 64.4 |
| C4-C5-C6 | 64.8 |
| C5-C6-C7 | 121.7 |
| C5-C6-C4 | 50.8 |
| C7-C6-C4 | 120.2 |
| C6-C7-C8 | 119.7 |
| C6-C7-C13 | 121.7 |
| C8-C7-C13 | 118.6 |
| C7-C8-C9 | 121.2 |